Conformers, computed (isolated molecules, atoms numbered as in the SMILES, hydrogens last, ±0.4 kJ/mol)

C=C[C@@H](N/C=C\N(C)C)C(C)(C)C:

conformer,shape,ΔE (kJ/mol)
1,C1-C2-C3-N4 126°; C2-C3-N4-C5 -62°; C3-N4-C5-C6 -147°; C5-C6-N7-C8 -84°; C2-C3-C10-C11 64°,0.0
2,C1-C2-C3-N4 115°; C2-C3-N4-C5 -69°; C3-N4-C5-C6 149°; C5-C6-N7-C8 84°; C2-C3-C10-C11 54°,0.0
3,C1-C2-C3-N4 14°; C2-C3-N4-C5 69°; C3-N4-C5-C6 148°; C5-C6-N7-C8 -147°; C2-C3-C10-C11 67°,6.9
4,C1-C2-C3-N4 108°; C2-C3-N4-C5 -61°; C3-N4-C5-C6 -43°; C5-C6-N7-C8 165°; C2-C3-C10-C11 -67°,8.6

CC(=O)NCOCOCOc1ccccc1:

conformer,shape,ΔE (kJ/mol)
1,C1-C2-N4-C5 -172°; C2-N4-C5-O6 87°; N4-C5-O6-C7 159°; C5-O6-C7-O8 -71°; O6-C7-O8-C9 -85°,0.0
2,C1-C2-N4-C5 -164°; C2-N4-C5-O6 93°; N4-C5-O6-C7 -76°; C5-O6-C7-O8 80°; O6-C7-O8-C9 138°,10.6
3,C1-C2-N4-C5 -170°; C2-N4-C5-O6 84°; N4-C5-O6-C7 176°; C5-O6-C7-O8 173°; O6-C7-O8-C9 -72°,17.6
4,C1-C2-N4-C5 -10°; C2-N4-C5-O6 -71°; N4-C5-O6-C7 -57°; C5-O6-C7-O8 -60°; O6-C7-O8-C9 166°,17.6
5,C1-C2-N4-C5 -171°; C2-N4-C5-O6 81°; N4-C5-O6-C7 -169°; C5-O6-C7-O8 106°; O6-C7-O8-C9 -61°,18.2

CCOc1ccc(C(=O)Nc2ccc[nH]2)cc1S(C)(=O)=O:

conformer,shape,ΔE (kJ/mol)
1,C1-C2-O3-C4 176°; C2-O3-C4-C5 7°; C6-C7-C8-O9 18°; C7-C8-N10-C11 -179°; C8-N10-C11-C12 -179°; hydrogen bond N15-H···O9 2.03 Å,0.0
2,C1-C2-O3-C4 65°; C2-O3-C4-C5 38°; C6-C7-C8-O9 -11°; C7-C8-N10-C11 180°; C8-N10-C11-C12 180°; hydrogen bond N15-H···O9 2.02 Å,4.9
3,C1-C2-O3-C4 -83°; C2-O3-C4-C5 4°; C6-C7-C8-O9 -12°; C7-C8-N10-C11 180°; C8-N10-C11-C12 179°; hydrogen bond N15-H···O9 2.02 Å,6.3
4,C1-C2-O3-C4 175°; C2-O3-C4-C5 8°; C6-C7-C8-O9 154°; C7-C8-N10-C11 -180°; C8-N10-C11-C12 180°; hydrogen bond N15-H···O9 2.02 Å,6.9
5,C1-C2-O3-C4 171°; C2-O3-C4-C5 77°; C6-C7-C8-O9 152°; C7-C8-N10-C11 -180°; C8-N10-C11-C12 178°; hydrogen bond N15-H···O9 2.03 Å,9.8

N#Cc1nnc(NC[C@@H]2[C@@H]3CSC[C@@]34COCN[C@@H]24)s1:

conformer,shape,ΔE (kJ/mol)
1,N5-C6-N7-C8 16°; C6-N7-C8-C9 71°; N7-C8-C9-C10 171°,0.0
2,N5-C6-N7-C8 12°; C6-N7-C8-C9 71°; N7-C8-C9-C10 171°,4.2
3,N5-C6-N7-C8 -11°; C6-N7-C8-C9 179°; N7-C8-C9-C10 171°,7.1
4,N5-C6-N7-C8 9°; C6-N7-C8-C9 -74°; N7-C8-C9-C10 -68°,9.5
5,N5-C6-N7-C8 167°; C6-N7-C8-C9 -95°; N7-C8-C9-C10 173°,12.7

N#Cc1nnc(NC[C@@H]2[C@H]3CSC[C@@]34COCN[C@@H]24)s1:

conformer,shape,ΔE (kJ/mol)
1,N5-C6-N7-C8 -9°; C6-N7-C8-C9 90°; N7-C8-C9-C10 61°; C13 on C14 axial; C10 on C14 axial; C9 on C19 axial,0.0
2,N5-C6-N7-C8 -10°; C6-N7-C8-C9 76°; N7-C8-C9-C10 162°; C13 on C14 axial; C10 on C14 axial; C9 on C19 axial,4.5
3,N5-C6-N7-C8 -146°; C6-N7-C8-C9 75°; N7-C8-C9-C10 -72°; C13 on C14 axial; C10 on C14 axial; C9 on C19 axial,6.5
4,N5-C6-N7-C8 9°; C6-N7-C8-C9 79°; N7-C8-C9-C10 -80°,9.4
5,N5-C6-N7-C8 163°; C6-N7-C8-C9 176°; N7-C8-C9-C10 163°,10.7

N#Cc1nnc(NC[C@@H]2[C@H]3CSC[C@]34COCN[C@@H]24)s1:

conformer,shape,ΔE (kJ/mol)
1,N5-C6-N7-C8 -12°; C6-N7-C8-C9 176°; N7-C8-C9-C10 161°; C13 on C14 axial; C10 on C14 equatorial; C9 on C19 equatorial,0.0
2,N5-C6-N7-C8 15°; C6-N7-C8-C9 76°; N7-C8-C9-C10 168°; C13 on C14 axial; C10 on C14 equatorial; C9 on C19 equatorial,0.5
3,N5-C6-N7-C8 12°; C6-N7-C8-C9 81°; N7-C8-C9-C10 -75°; C13 on C14 axial; C10 on C14 equatorial; C9 on C19 equatorial,1.2
4,N5-C6-N7-C8 -157°; C6-N7-C8-C9 76°; N7-C8-C9-C10 173°; C13 on C14 axial; C10 on C14 equatorial; C9 on C19 equatorial,5.4